Bond dissociation enthalpy by substituent, computed (gas phase, 298.15 K, machine-learned potential, ±0.6 kcal/mol)

substituent	molecule	product	bond dissociation enthalpy (kcal/mol)
bromo	BrCCCCCc1ccccc1	[CH2]CBr + [CH2]CCc1ccccc1	87.5
dimethylamino	CN(C)CCCCCc1ccccc1	[CH2]CN(C)C + [CH2]CCc1ccccc1	88.8
methylsulfonyl	CS(=O)(=O)CCCCCc1ccccc1	[CH2]CS(C)(=O)=O + [CH2]CCc1ccccc1	88.9
ethyl	CCCCCCCc1ccccc1	[CH2]CCC + [CH2]CCc1ccccc1	88.9
hydroxymethyl	OCCCCCCc1ccccc1	[CH2]CCO + [CH2]CCc1ccccc1	89.1
formyl	O=CCCCCCc1ccccc1	[CH2]CC=O + [CH2]CCc1ccccc1	89.2
vinyl	C=CCCCCCc1ccccc1	[CH2]CC=C + [CH2]CCc1ccccc1	89.3
phenyl	c1ccc(CCCCCc2ccccc2)cc1	[CH2]Cc1ccccc1 + [CH2]CCc1ccccc1	89.9
methoxy	COCCCCCc1ccccc1	[CH2]COC + [CH2]CCc1ccccc1	90.0
carbamoyl	NC(=O)CCCCCc1ccccc1	[CH2]CC(N)=O + [CH2]CCc1ccccc1	90.8
cyano	N#CCCCCCc1ccccc1	[CH2]CC#N + [CH2]CCc1ccccc1	91.1
acetoxy	CC(=O)OCCCCCc1ccccc1	[CH2]COC(C)=O + [CH2]CCc1ccccc1	91.7